# Calculated geometry (gas phase, Å, at the energy minimum)

17
C7H8O2
H 2.9783 -0.7718 1.0647
O -1.4281 1.2232 -0.3841
H -3.3133 2.0533 -0.5893
C 1.3495 0.7433 -0.3750
H 1.0200 1.7096 -0.7264
H 0.8089 -1.1555 0.3951
H -1.8942 -1.7754 0.8245
C -0.9480 0.0251 0.0555
C -3.1801 -0.0244 0.2179
C -1.9818 -0.7760 0.4365
H 4.3066 -0.5179 -0.0933
C 0.4807 -0.1890 0.0447
C 3.2308 -0.5960 0.0176
C -2.7859 1.1720 -0.2769
O 2.6936 0.6353 -0.4266
H 2.8558 -1.4225 -0.5885
H -4.1931 -0.3334 0.4033
SMILES: CO/C=C/c1ccco1

17
C7H8O2
O 1.8754 -1.3131 1.1276
C 1.8181 -2.6019 0.7035
C 0.7908 -2.7744 -0.1636
C -0.1653 1.5988 0.3341
H -0.1872 2.6441 0.6168
H -1.4350 3.0311 -1.4578
H -2.5413 2.6313 -0.1185
H -2.6797 1.7825 -1.6727
H 1.4680 1.1563 1.5328
C -1.9870 2.2285 -0.9672
H -0.6928 -1.2384 -0.8921
C 0.1581 -1.5000 -0.2918
H 0.5186 -3.6935 -0.6509
H 2.5654 -3.2612 1.1033
C 0.7489 0.7573 0.8342
O -1.1084 1.1953 -0.5499
C 0.8535 -0.6428 0.5121
SMILES: CO/C=C\c1ccco1

17
C7H8OS
C 0.0881 2.6546 1.3760
C 0.4573 0.2534 0.8910
H -1.5861 -0.5254 -3.4278
H -0.5393 -1.9569 -3.3185
C 0.7408 2.0169 2.3931
H 0.1287 -2.5430 -1.1393
H 1.4490 -0.0439 2.7818
C -1.2243 -1.3083 -2.7700
C 0.5199 -1.0887 0.3526
H 1.0067 -1.8285 0.9720
O -0.5552 -0.6636 -1.6986
H -2.0666 -1.8949 -2.4016
H -0.1991 3.6910 1.3196
H 1.0568 2.5071 3.3005
C 0.0412 -1.5097 -0.8251
C 0.9522 0.6443 2.1140
S -0.2702 1.5955 0.0803
SMILES: CO/C=C\c1cccs1

13
C4H7BrO
Br 0.4750 1.4982 -3.6682
H -1.8791 -1.6559 1.4185
H 1.7533 1.4458 -1.0070
C 0.8491 0.8542 -0.9469
C 0.5472 0.2294 0.3757
H -1.0708 -0.3661 2.3359
H 0.4761 1.0125 1.1430
C 0.0687 0.7043 -2.0082
C -0.9482 -1.1120 1.5453
H -0.1596 -1.8105 1.8397
H 1.3787 -0.4267 0.6668
H -0.8407 0.1275 -2.0058
O -0.6497 -0.5006 0.3113
SMILES: COC/C=C/Br

13
C4H7BrO
H -1.0797 -1.6214 1.7424
H 0.5887 1.6318 -3.0259
Br -1.2511 2.6142 -1.6148
C -0.1203 0.1134 0.0500
H -0.0087 0.9663 0.7320
H 0.1090 -0.5779 2.5528
H 1.2993 -0.2276 -1.5932
C 0.4945 0.4228 -1.2747
C -0.0148 -1.3849 1.8244
O 0.5224 -1.0252 0.5729
H -1.1971 -0.0679 -0.0609
H 0.5226 -2.2632 2.1676
C 0.1351 1.4195 -2.0727
SMILES: COC/C=C\Br

16
C5H8O3
O 0.5476 0.8356 -1.7479
O -0.5562 -0.8509 3.5568
C 0.5741 0.8217 0.5898
H 0.5039 0.8459 -3.7659
O -0.9842 -1.4573 1.4412
H -0.9670 0.1959 -3.0078
H -1.0094 0.0497 -0.6290
H 0.4527 -0.9199 -0.6504
H 1.1765 1.6978 0.3845
C 0.3440 0.4807 1.8622
C 0.0841 0.1118 -0.6286
H 0.7457 1.0672 2.6742
H 0.5178 -0.7795 -3.0448
C 0.1248 0.2372 -2.9508
H -1.0952 -1.6391 3.6969
C -0.4593 -0.6966 2.2195
SMILES: COC/C=C\C(=O)O